Enthalpies of isomers, computed (isolated molecules, 298.15 K):

C5H7NO3S (±0.2 kcal/mol):

isomer: enthalpy above the lowest of these (kcal/mol)
NC(=O)C(=O)/C=C/[C@@H](O)S: 0.0
NC(=O)C(=O)/C=C\[C@@H](O)S: 1.6

C7H9NO6 (±0.6 kcal/mol):

COC(=O)/C=N/OC(=O)CCC(=O)O: 0.0
COC(=O)CC(=O)O/N=C\OC(C)=O: 6.0

C9H17NO2 (±0.2 kcal/mol):

C=C[C@@H](CO)OC/C=C/N(C)C: 0.0
C=C[C@@H](CO)OC/C=C\N(C)C: 5.5

C15H16O (±0.3 kcal/mol):

CC(=O)/C=C/C=C/C=C\Cc1ccccc1: 1.4
CC(=O)/C=C/C=C/C=C/Cc1ccccc1: 0.0
CC(=O)/C=C/C=C\C=C\Cc1ccccc1: 1.6
CC(=O)/C=C/C=C\C=C/Cc1ccccc1: 3.3

C14H14 (±0.2 kcal/mol):

C#CCC(=C)/C=C/c1ccc(C)cc1: 0.0
C#CCC(=C)/C=C\c1ccc(C)cc1: 5.4

C16H20N4Si (±0.9 kcal/mol):

C[Si](C)(C)c1cccnc1CNc1ccc2n[nH]cc2c1: 22.8
CN(c1ccc2nc[nH]c2n1)c1ccccc1[Si](C)(C)C: 0.0

C16H20O2 (±0.3 kcal/mol):

COc1ccccc1C(=O)[C@@H]1CC[C@H]2CCC[C@@H]21: 9.0
COc1ccccc1C(=O)[C@@H]1CC[C@@H]2CCC[C@H]21: 8.4
COc1ccccc1C(=O)[C@@H]1CC[C@@H]2CCC[C@@H]21: 0.3
COc1ccccc1C(=O)[C@@H]1CC[C@H]2CCC[C@H]21: 0.0

C5H10N4OS2 (±0.2 kcal/mol):

O[C@@]1(/N=N/[C@H]2NC[C@@H](S)N2)CS1: 1.3
O[C@@]1(/N=N/[C@H]2NC[C@H](S)N2)CS1: 1.7
O[C@@]1(/N=N/[C@@H]2NC[C@@H](S)N2)CS1: 0.0